Molecules in contact (computed, gas phase, best geometry found, against the relaxed molecules far apart, machine-learned potential, ±0.004 eV):

| pair | binding energy (eV) | closest contact |
| --- | --- | --- |
| CCCB(C)C with C=O (formaldehyde) | 0.080 | H···H 2.47 Å |
| CSC (dimethyl sulfide) with C=C (ethylene) | 0.097 | H···H 2.63 Å |
| N#Cc1ccccc1 (benzonitrile) with C1CCCC1 (cyclopentane) | 0.166 | H···H 2.82 Å |
| C=CC(=C)N with Nc1ccccc1 (aniline) | 0.273 | H···C 2.66 Å |
| O/C=C/CS with CO (methanol) | 0.335 | H···O 1.82 Å |
| Oc1cnco1 with C=O (formaldehyde) | 0.368 | H···O 1.78 Å |

23
CCCB(C)C and C=O, binding energy 0.080 eV
C 1.7553 -0.9143 0.4974
C 1.0056 -0.5597 -0.7796
C -0.2526 0.2526 -0.4848
B -1.4443 -0.4624 0.2528
C -1.6367 -2.0203 0.2475
C -2.5170 0.4273 0.9742
H 2.0576 -0.0086 1.0236
H 2.6496 -1.5015 0.2908
H 1.1232 -1.4961 1.1701
H 0.7417 -1.4711 -1.3202
H 1.6735 -0.0011 -1.4407
H -0.7104 0.5981 -1.4260
H 0.0130 1.1724 0.0479
H -0.7538 -2.6076 0.0032
H -2.3924 -2.2388 -0.5174
H -2.0616 -2.3838 1.1846
H -2.5958 1.4389 0.5756
H -3.5084 -0.0220 1.0296
H -2.1678 0.5338 2.0095
C 2.2550 2.8189 -0.8476
O 2.2911 2.6008 0.3370
H 1.3485 2.6257 -1.4407
H 3.1267 3.2186 -1.3867

15
CSC and C=C, binding energy 0.097 eV
C 0.9906 -0.3433 1.9017
S 2.0207 -0.1731 0.4371
C 1.1820 -1.3719 -0.6094
H -0.0418 -0.0813 1.6748
H 1.3761 0.3404 2.6539
H 1.0370 -1.3595 2.2884
H 1.6687 -1.3551 -1.5814
H 1.2615 -2.3726 -0.1893
H 0.1336 -1.1039 -0.7288
C -1.2520 1.6090 -0.4988
C -1.9561 0.9961 -1.4482
H -1.7357 2.2385 0.2353
H -0.1775 1.5008 -0.4289
H -1.4779 0.3699 -2.1887
H -3.0292 1.1059 -1.5175